Reaction enthalpies from bond strengths, calculated (gas phase, 298.15 K, bond dissociation enthalpies in kcal/mol, ±0.5 kcal/mol)

COC=CCOC + CCl (chloromethane) -> COCC=C(C)OC + Cl (hydrogen chloride): ΔH -11.1 kcal/mol
  broken: C-H in COC=CCOC 109.9, C-Cl in CCl (chloromethane) 83.6
  formed: C-C in COCC=C(C)OC 101.6, H-Cl in Cl (hydrogen chloride) 103.0

COC=CN + OO (hydrogen peroxide) -> NO (hydroxylamine) + COC=CO: ΔH -21.2 kcal/mol
  broken: N-C in COC=CN 100.0, O-O in OO (hydrogen peroxide) 50.1
  formed: N-O in NO (hydroxylamine) 63.6, C-O in COC=CO 107.7